Computed electron affinities of radicals (isolated molecules, 298.15 K, machine-learned potential, ±0.5 kcal/mol)

| radical | anion | electron affinity (kcal/mol) |
| --- | --- | --- |
| C=CCNC(=O)[CH]CN | C=CCNC(=O)[CH-]CN | 39.2 |
| CCc1ccncc1[S] | CCc1ccncc1[S-] | 60.7 |
| [NH]c1ccncc1C(F)(F)F | [NH-]c1ccncc1C(F)(F)F | 64.5 |
| C=CC[N]C(=O)CCN | C=CC[N-]C(=O)CCN | 67.1 |